Isomers (computed, gas phase, 298.15 K)

C6H9NSSi (±0.008 eV):

| isomer | relative enthalpy (eV) |
| --- | --- |
| [SiH3]C/N=C/c1cccs1 | 0.000 |
| [SiH3]C/N=C\c1cccs1 | 0.222 |

C13H14O2 (±0.011 eV):

| isomer | relative enthalpy (eV) |
| --- | --- |
| C=C(/C=C/Cc1ccccc1)CC(=O)O | 0.000 |
| C=C(/C=C\Cc1ccccc1)CC(=O)O | 0.178 |

C9H8F2 (±0.02 eV):

| isomer | relative enthalpy (eV) |
| --- | --- |
| FC(F)/C=C/c1ccccc1 | 0.000 |
| C=Cc1cccc(C(F)F)c1 | 0.053 |
| C=Cc1ccc(C(F)F)cc1 | 0.053 |
| FC/C=C/c1cccc(F)c1 | 0.316 |
| FC(F)[C@H]1C=CC2=CC=C[C@H]21 | 1.024 |
| C#C[C@@H]1C=C[C@H](C(F)F)C=C1 | 2.184 |
| C#C/C=C/C=C/C=C/C(F)F | 2.600 |
| C#CC(F)(F)C1(C#C)CCC1 | 3.934 |

C6H16N2OSi (±0.009 eV):

| isomer | relative enthalpy (eV) |
| --- | --- |
| CO/C(C[SiH3])=N/CN(C)C | 0.000 |
| CO/C(C[SiH3])=N\CN(C)C | 0.194 |

C13H19NO2S (±0.03 eV):

| isomer | relative enthalpy (eV) |
| --- | --- |
| CS(=O)(=O)[C@@H]1CC[C@@H](Cc2ccncc2)CC1 | 0.000 |
| O=S(=O)(NC1CCCCCC1)c1ccccc1 | 0.297 |
| CC(C)CNS(=O)(=O)c1cccc(C2CC2)c1 | 0.993 |

C9H17NO (±0.009 eV):

| isomer | relative enthalpy (eV) |
| --- | --- |
| COC[C@H]1C[C@@H]1/C=C/N(C)C | 0.000 |
| COC[C@H]1C[C@H]1/C=C/N(C)C | 0.003 |
| COC[C@H]1C[C@H]1/C=C\N(C)C | 0.137 |
| COC[C@H]1C[C@@H]1/C=C\N(C)C | 0.142 |

C12H14O2 (±0.01 eV):

| isomer | relative enthalpy (eV) |
| --- | --- |
| CC(=O)c1cccc(/C=C/CCO)c1 | 0.000 |
| CC(=O)c1cccc(/C=C\CCO)c1 | 0.075 |

C8H4BrClF3N3O6 (±0.014 eV):

| isomer | relative enthalpy (eV) |
| --- | --- |
| O=C(O)[C@H](Br)O[C@@](O)(F)c1nnc(Cl)c(C(F)(F)C(=O)O)n1 | 0.000 |
| O=C(O)[C@H](Br)O[C@](O)(F)c1nnc(Cl)c(C(F)(F)C(=O)O)n1 | 0.115 |